Conformers of O=S(=O)(N[C@H]1NCC[C@@H]2O[C@H]3N[C@H]3[C@H]12)c1ccc2nncnc2c1, computed (isolated molecules, atoms numbered as in the SMILES, hydrogens last, ±0.004 eV)

conformer	shape	ΔE (eV)
1	O1-S2-N4-C5 -29°; S2-N4-C5-N6 84°; O1-S2-C15-C16 -172°; N4 on C5 equatorial; O10 on C9 axial; C13 on C14 equatorial	0.000
2	O1-S2-N4-C5 -28°; S2-N4-C5-N6 83°; O1-S2-C15-C16 18°; N4 on C5 equatorial; O10 on C9 axial; C13 on C14 equatorial	0.041
3	O1-S2-N4-C5 -177°; S2-N4-C5-N6 101°; O1-S2-C15-C16 -159°; N4 on C5 equatorial; O10 on C9 axial; C13 on C14 equatorial	0.046
4	O1-S2-N4-C5 56°; S2-N4-C5-N6 108°; O1-S2-C15-C16 170°	0.174